## Geometry and vibrations (calculated, isolated molecules, Å, at the energy minimum)

### COC[C@@H]1N[C@@H]1C(C)(C)C, C8H17NO

27
C8H17NO
C -0.92 -0.62 -0.83
H -0.85 -2.48 1.11
N -1.14 0.47 -1.79
H -0.62 -1.41 2.49
H 3.90 1.04 -1.03
H -1.66 0.13 -2.60
H 1.86 1.03 -2.22
H -0.95 1.78 0.54
C 1.32 0.70 -1.32
H -3.14 0.39 0.35
H 3.04 1.64 0.40
H -1.33 -1.58 -1.12
O 2.20 -0.03 -0.49
H 3.96 0.12 0.49
H 0.95 1.59 -0.81
C -0.59 0.96 1.16
H -3.06 -1.37 0.56
H -2.86 -0.30 1.96
H 0.42 -0.88 -2.51
H 0.62 -1.51 1.23
C -1.13 -0.38 0.66
C -0.45 -1.51 1.42
C 0.18 -0.18 -1.72
H 0.50 0.97 1.17
C 3.33 0.74 -0.15
H -0.94 1.12 2.18
C -2.64 -0.42 0.90

Vibrational wavenumbers, cm⁻¹: 58, 66, 113, 155, 198, 236, 240, 262, 277, 284, 330, 342, 370, 400, 434, 448, 524, 602, 730, 831, 856, 948, 952, 957, 966, 982, 999, 1029, 1032, 1052, 1064, 1141, 1169, 1184, 1189, 1231, 1234, 1251, 1264, 1277, 1289, 1340, 1392, 1396, 1398, 1420, 1448, 1479, 1487, 1495, 1497, 1498, 1500, 1512, 1514, 1516, 1528, 1547, 2986, 2993, 3022, 3024, 3035, 3046, 3070, 3092, 3095, 3100, 3106, 3108, 3115, 3130, 3136, 3139, 3529
Zero-point energy: 153.9 kcal/mol
Entropy at 298.15 K (vibrations below 60 cm^-1 counted as 60): 439.8 J/(mol K)
Rotational constants (GHz): 1.973, 0.908, 0.753

### COC[C@@H]1N[C@H]1C(C)(C)C, C8H17NO

27
C8H17NO
H -2.18 -1.96 -0.94
H -0.02 -0.57 2.51
C 0.01 -2.54 0.58
C -2.26 -1.63 0.10
H 2.08 3.60 -2.00
O 0.73 2.31 -1.10
H -0.89 0.77 -0.08
H -0.49 -3.37 1.07
H -2.72 -2.43 0.68
H -1.65 0.04 2.18
H 2.56 1.39 -1.30
H -1.41 -1.63 2.72
H -0.05 0.34 -2.12
H -2.91 -0.76 0.13
H 0.21 -2.81 -0.46
C -0.87 -1.30 0.65
C 1.11 0.04 -0.48
C 1.70 1.42 -0.61
N 0.19 -0.45 -1.52
C 1.25 3.60 -1.28
H 0.96 -2.38 1.09
H 0.45 4.23 -1.65
C -0.32 -0.15 -0.16
H 1.62 4.01 -0.33
H 1.82 -0.70 -0.15
H 2.07 1.75 0.37
C -1.00 -0.83 2.10

Vibrational wavenumbers, cm⁻¹: 58, 68, 86, 123, 190, 217, 235, 239, 270, 278, 297, 319, 354, 377, 405, 467, 531, 633, 749, 819, 872, 921, 951, 953, 962, 976, 1003, 1039, 1047, 1072, 1106, 1137, 1162, 1177, 1190, 1210, 1246, 1260, 1265, 1285, 1295, 1323, 1370, 1396, 1398, 1423, 1424, 1482, 1486, 1492, 1494, 1500, 1501, 1510, 1511, 1512, 1527, 1532, 2973, 2999, 3007, 3022, 3025, 3032, 3056, 3096, 3099, 3101, 3104, 3112, 3122, 3133, 3143, 3156, 3501
Zero-point energy: 153.5 kcal/mol
Entropy at 298.15 K (vibrations below 60 cm^-1 counted as 60): 448.3 J/(mol K)
Rotational constants (GHz): 2.652, 0.654, 0.639

### COC[C@@H]1N[C@@H]1C(C)=O, C6H11NO2

20
C6H11NO2
O 0.35 -0.66 -1.37
H 1.94 0.64 2.65
H -2.18 0.47 1.16
H -1.22 0.59 -0.89
H 2.21 0.15 0.98
H -0.12 -0.63 -3.39
C -1.08 -1.08 0.44
C 0.26 0.88 1.36
H -1.68 -0.96 -1.61
H 2.14 1.88 1.39
H 1.57 -0.28 -2.94
H -0.01 -1.04 2.38
H 0.31 0.95 -2.68
C -0.98 -0.48 -0.92
C 1.74 0.90 1.61
N -1.89 -0.46 1.48
C 0.53 -0.12 -2.67
C -0.44 -0.42 1.61
O -0.35 1.85 0.95
H -1.10 -2.17 0.46

Vibrational wavenumbers, cm⁻¹: 41, 71, 101, 116, 158, 200, 246, 260, 349, 375, 453, 494, 606, 640, 808, 824, 914, 969, 977, 997, 1022, 1063, 1091, 1141, 1161, 1186, 1198, 1214, 1232, 1248, 1286, 1322, 1388, 1394, 1427, 1463, 1474, 1485, 1485, 1500, 1513, 1528, 1758, 2997, 3002, 3045, 3048, 3058, 3117, 3143, 3163, 3166, 3174, 3450
Zero-point energy: 106.6 kcal/mol
Entropy at 298.15 K (vibrations below 60 cm^-1 counted as 60): 414.1 J/(mol K)
Rotational constants (GHz): 2.106, 1.333, 1.014

### COC[C@@H]1N[C@H]1C(F)(F)F, C5H8F3NO

18
C5H8F3NO
N 0.45 1.50 0.69
C -0.50 0.84 -0.20
H -1.31 1.48 -0.53
C -0.44 0.47 1.22
C -0.00 -0.12 -1.24
H 0.31 0.43 -2.13
H 1.93 -1.25 -2.56
F -2.45 0.04 2.32
H -0.81 -0.80 -1.53
C -1.48 0.95 2.19
C 1.60 -1.76 -1.65
H -0.02 -0.49 1.49
O 1.08 -0.84 -0.72
H 1.36 1.08 0.57
F -2.05 2.09 1.79
H 2.45 -2.25 -1.19
H 0.85 -2.51 -1.92
F -0.97 1.16 3.40

Vibrational wavenumbers, cm⁻¹: 60, 67, 91, 121, 192, 212, 235, 297, 360, 394, 441, 544, 579, 630, 685, 817, 850, 924, 968, 1008, 1042, 1086, 1135, 1160, 1174, 1184, 1194, 1199, 1232, 1252, 1282, 1296, 1320, 1396, 1426, 1484, 1502, 1512, 1526, 1529, 2986, 3005, 3022, 3065, 3148, 3172, 3193, 3509
Zero-point energy: 86.5 kcal/mol
Entropy at 298.15 K (vibrations below 60 cm^-1 counted as 60): 418.5 J/(mol K)
Rotational constants (GHz): 2.998, 0.637, 0.623